## Calculated heats of reaction (isolated molecules, 298.15 K, ±0.6 kcal/mol)

reaction: type | heat of reaction (kcal/mol)
- C=Cc1nc(OC)cs1 + hydrogen, [H][H] → CCc1nc(OC)cs1: hydrogenation of the C=C bond | -28.3